Distorted molecules, computed positions (Å), displacements from the relaxed shape (Å), forces (eV/Å, ±0.009) and work on the way back, half of force times distance (eV). Atoms in the order of the SMILES, hydrogens last

C=C[C@H](O)S/C=C\C=O:

atom x y z dx dy dz Fx Fy Fz work
C1 -2.114 -1.407 1.038 0.007 0.019 -0.007 4.545 0.277 0.947 -0.015
C2 -0.758 -1.734 0.890 0.069 -0.049 0.010 -4.662 3.572 1.367 0.242
C3 0.204 -0.789 1.498 -0.065 0.066 0.035 5.439 -6.128 -2.139 0.416
O4 -0.252 0.149 2.209 0.026 -0.013 -0.043 -3.067 4.389 2.423 0.120
S5 1.502 -0.248 0.154 0.127 -0.049 0.004 -2.712 1.058 -0.400 0.199
C6 0.153 0.748 -0.762 -0.058 0.001 -0.025 4.260 -1.581 0.818 0.135
C7 0.444 1.464 -1.825 -0.026 -0.033 -0.004 1.755 -0.221 -0.186 0.019
C8 1.814 1.604 -2.401 0.013 -0.016 0.012 -0.346 0.125 0.141 0.002
O9 2.034 2.294 -3.381 -0.009 -0.001 0.011 0.084 -0.535 0.620 -0.003
H10 -2.801 -2.018 0.607 0.068 0.043 0.012 -2.048 -1.499 -1.105 0.108
H11 -2.416 -0.607 1.704 0.035 -0.020 0.065 0.029 -0.061 -0.282 0.008
H12 -0.488 -2.508 0.261 0.006 0.020 -0.027 0.939 -1.329 -0.909 -0.002
H13 0.917 -1.439 2.104 -0.034 0.052 0.069 -0.417 0.409 -0.611 0.003
H14 0.443 0.718 2.529 0.002 0.001 -0.035 0.227 0.108 0.126 0.002
H15 -0.739 0.653 -0.267 0.056 -0.043 0.069 -2.163 -0.063 0.794 0.032
H16 -0.306 2.020 -2.263 0.023 -0.027 0.034 -1.402 1.121 -1.084 0.050
H17 2.630 1.063 -1.837 0.024 0.010 0.077 -0.459 0.358 -0.521 0.024

Sum of the work: 1.340 eV. Energy above the relaxed shape: 1.331 eV

CN(C)[C@H]1CC[C@H]([S@](C)=O)C1:

atom x y z dx dy dz Fx Fy Fz work
C1 2.466 -0.283 -2.034 0.007 0.010 0.021 -0.068 -0.167 -0.762 0.009
N2 1.737 -1.040 -1.042 0.021 0.006 0.016 -1.331 0.774 -0.815 0.018
C3 2.637 -1.558 -0.091 -0.007 0.015 -0.023 0.477 -1.524 1.700 0.033
C4 0.707 -0.174 -0.413 -0.005 0.031 0.008 0.875 -1.518 0.185 0.025
C5 -0.307 0.346 -1.364 0.030 0.006 0.023 -1.138 1.003 -1.200 0.028
C6 -1.475 0.823 -0.447 -0.024 -0.001 0.013 1.129 0.550 -0.550 0.017
C7 -1.459 -0.176 0.686 -0.001 0.008 -0.016 -0.177 0.288 0.799 0.005
S8 -1.542 0.646 2.317 -0.027 0.017 -0.008 0.972 -0.636 0.427 0.020
C9 -3.143 1.394 2.166 -0.022 -0.018 0.031 1.525 1.972 -1.546 0.058
O10 -0.508 1.722 2.291 0.001 0.000 -0.005 -0.470 -0.007 -0.050 0.000
C11 -0.147 -0.951 0.596 -0.007 0.024 0.003 0.297 -1.199 0.099 0.015
H12 2.931 0.626 -1.642 -0.019 0.031 -0.016 0.305 0.039 0.252 0.004
H13 1.808 0.042 -2.835 0.007 0.012 0.022 -0.147 -0.071 -0.019 0.001
H14 3.211 -0.935 -2.500 -0.018 -0.001 -0.015 0.063 0.216 0.206 0.002
H15 2.122 -2.230 0.633 -0.002 -0.007 0.002 0.181 0.453 -0.490 0.002
H16 3.420 -2.188 -0.540 0.011 -0.028 0.032 -0.271 0.385 -0.140 0.009
H17 3.118 -0.788 0.512 -0.023 -0.015 0.008 0.298 0.317 0.117 0.005
H18 1.213 0.648 0.083 0.026 0.001 -0.012 0.090 0.466 0.358 0.001
H19 0.076 1.138 -2.041 0.043 -0.002 -0.016 -0.325 -0.294 0.552 0.011
H20 -0.682 -0.446 -2.015 -0.001 0.032 0.008 0.185 -0.217 0.062 0.003
H21 -1.179 1.812 -0.060 0.008 0.003 0.008 -0.290 -0.213 -0.046 0.002
H22 -2.437 0.887 -0.941 -0.018 -0.009 0.012 -0.018 0.060 -0.157 0.001
H23 -2.316 -0.823 0.694 0.008 0.025 0.008 -0.429 -0.439 -0.095 0.008
H24 -3.309 1.979 3.044 -0.010 -0.002 0.000 -0.036 0.399 0.503 0.000
H25 -3.048 2.061 1.262 0.047 -0.019 -0.016 -0.510 -0.534 0.932 0.014
H26 -3.885 0.671 2.066 0.001 0.024 0.048 -1.236 -1.288 -0.304 0.023
H27 -0.351 -1.991 0.179 -0.018 -0.020 -0.013 0.358 1.227 0.484 0.019
H28 0.351 -1.056 1.580 0.001 0.032 0.021 -0.306 -0.039 -0.499 0.006

Sum of the work: 0.342 eV. Energy above the relaxed shape: 0.340 eV